## Geometry, computed (isolated molecules, Å, at the energy minimum)

21
C7H9NO3S
C 1.8952 -0.5686 -2.8692
N -0.0327 2.9006 2.2546
H -1.7141 -3.1321 1.3118
C -0.4795 0.0082 -0.0982
O 0.7772 2.7536 0.1394
O -1.4061 0.7113 1.9292
H 2.5317 0.2881 -2.6877
H 1.1619 0.9615 -0.9223
H -0.6768 2.5062 2.9160
H 0.1741 -1.6523 -2.2792
S -1.7807 -1.2493 -0.0886
C -1.0388 -2.2901 1.1798
C 0.5116 0.1003 -1.0171
C 0.8184 -0.8056 -2.1041
H 2.1578 -1.2232 -3.6869
H 0.3496 3.8183 2.3849
O -1.7097 -2.0307 -1.3451
C 0.1244 2.3018 1.0599
H -0.9473 -1.7239 2.1026
H -0.0732 -2.6317 0.8136
C -0.6430 0.9577 1.0067
SMILES: C=C/C=C(/C(=O)C(N)=O)[S@](C)=O

23
C10H9NO3
C -0.8622 0.8273 -2.0865
H -1.6071 2.7903 -2.3290
C 0.3250 -1.2825 -0.1467
C 1.0390 -3.3950 -0.3499
H 1.8193 -2.0215 1.2494
C 0.1030 -3.1385 -1.2944
H -0.7097 2.0020 -0.3048
C 1.1802 -2.1917 0.4043
O 0.5761 -0.2708 2.4413
C -1.3998 1.8345 -2.7916
H -0.6632 -0.1207 -2.5598
O -0.3444 -1.8609 -1.1910
C 0.2906 2.0184 1.9698
C 0.0264 0.1102 0.1664
H -0.3422 -3.7268 -2.0749
H -1.6387 1.7221 -3.8387
H 0.1852 3.0636 3.6985
N 0.0722 2.1523 3.2949
H 1.5573 -4.3251 -0.2017
C -0.5259 1.0105 -0.6916
C 0.3061 0.5244 1.5584
H 0.1340 1.3320 3.8708
O 0.4784 2.9456 1.2068
SMILES: C=C/C=C(/C(=O)C(N)=O)c1ccco1

23
C10H9NO3
H -2.9598 -3.1898 -1.1701
N -1.4366 2.9533 1.2204
H 1.7030 -1.4405 -0.7995
O 0.8577 1.6397 1.6386
C -1.1126 1.9785 0.3476
C 1.6003 -0.4701 -0.3246
C 3.9694 -0.1098 -0.7457
C 0.3660 -0.1220 0.1055
H -3.6315 -1.7703 1.0650
C -2.7567 -1.7497 0.4429
H 4.8629 0.4942 -0.6977
H 2.7433 1.3089 0.2022
C 2.8012 0.3339 -0.2596
C 0.1191 1.1725 0.7966
C -0.7802 -0.9876 -0.1037
H -0.8096 3.1464 1.9803
C -1.0941 -1.9388 -1.0258
O -1.7909 -0.8671 0.8056
O -1.6751 1.7478 -0.7023
H -2.1450 3.6150 0.9639
C -2.3836 -2.4355 -0.6654
H -0.4976 -2.2199 -1.8752
H 4.0506 -1.0889 -1.1989
SMILES: C=C/C=C(\C(=O)C(N)=O)c1ccco1

25
C11H10N2O2
H -1.3520 1.7924 -1.2960
O -0.4592 2.2234 1.1921
H -0.6406 -1.6014 1.6354
C 0.0930 1.8465 -2.8802
C -0.1149 0.0226 0.4199
C 1.5763 0.1229 -1.4136
C -0.2299 -2.3391 -0.3535
C -0.4001 1.4280 -1.6513
C -0.3909 1.0359 1.4563
H 0.0214 -2.0620 -1.3685
N -1.1569 1.6377 3.6400
N 1.2631 1.4522 -3.3905
O -0.2721 -0.4400 3.4060
C -0.4464 -3.6250 -0.0415
C 1.9827 0.6051 -2.6517
H -0.3743 -4.4046 -0.7850
C -0.5951 0.6347 2.9381
C 0.3516 0.5341 -0.8925
H -0.4803 2.5353 -3.4869
H -1.2441 2.5384 3.2044
H -1.2349 1.5374 4.6349
H -0.6957 -3.9163 0.9701
H 2.9319 0.2962 -3.0702
H 2.2065 -0.5594 -0.8600
C -0.3390 -1.2949 0.6441
SMILES: C=C/C=C(/C(=O)C(N)=O)c1ccncc1

31
C12H18O
C 0.2498 -0.1850 -1.3373
C -0.0573 -2.7035 2.7300
H -2.0188 -0.8430 -3.8331
H 1.7743 2.5135 1.8227
H -1.5474 -1.4510 -1.4595
H -0.8201 2.3610 -0.8384
C 1.6642 1.5132 1.4002
C -1.0064 -0.7061 -3.4873
H 1.8231 0.7875 2.1966
H 0.9330 2.4657 -1.0127
H -0.7141 2.6073 2.2184
H -1.8070 1.5433 1.3298
H -0.1177 -2.0869 0.2079
C 0.1252 -0.0234 0.1473
H 0.0355 -2.9050 3.7865
H -0.2933 -3.5362 2.0805
H 2.4398 1.3690 0.6488
H -0.6366 -2.8831 -3.3056
C 0.2791 1.3682 0.7611
C 0.1196 2.4705 -0.2935
C -0.8253 1.6061 1.8002
O 1.1530 0.3575 -1.9489
H 0.3597 -0.6672 2.9162
H 0.1011 3.4368 0.2112
H -0.8055 0.8967 2.6218
C -0.1927 -1.9084 -3.1753
C -0.7289 -1.0578 -2.0412
H -0.4803 0.1606 -3.8574
C 0.1118 -1.4688 2.2371
C 0.0106 -1.1937 0.8131
H 0.8716 -1.8377 -3.3393
SMILES: C=C/C=C(/C(=O)C1CC1)C(C)(C)C

22
C9H10F2O
C -1.4069 0.5464 -0.8352
H 3.5581 -0.1965 0.7281
C 0.1558 0.0999 1.0986
C 1.9207 -1.6804 0.6395
H -2.2876 -0.0633 -3.2883
O 0.0153 -0.1498 2.2829
C 2.6283 -0.4950 1.1851
F -2.5787 2.5189 0.5817
H 1.4935 0.1065 -0.6370
H -1.2169 -1.5490 -3.5411
H -0.2323 -1.2319 -1.3372
C 1.3798 -0.2878 0.3602
F -0.5991 2.9156 1.4128
H -1.8568 1.5879 2.1873
H 2.5215 -0.2976 2.2403
H 1.3393 -2.2701 1.3316
C -1.5242 -0.7295 -2.9090
C -0.9236 0.8438 0.3825
H -2.2298 1.1474 -1.2035
H 2.3570 -2.2093 -0.1936
C -0.9846 -0.5439 -1.6975
C -1.5288 1.9379 1.2118
SMILES: C=C/C=C(\C(=O)C1CC1)C(F)F